# Tautomers (computed, isolated molecules, 298.15 K, from a machine-learned potential, ±0.3 kcal/mol)

tautomer A,tautomer B,ΔH (A to B) (kcal/mol),ΔG (A to B) (kcal/mol),B at equilibrium (%)
O=C(CCl)NCCl,OC(CCl)=NCCl,15.8,16.3,<1
O=C(CCl)NCCl,OC(=CCl)NCCl,20.7,21.2,<1